Enthalpies of homolysis of CCCCCSC, calculated (gas phase, 298.15 K, ±0.4 kcal/mol)

| bond | radicals formed | enthalpy of homolysis (kcal/mol) |
| --- | --- | --- |
| C-C | [CH3] + [CH2]CCCSC | 89.4 |
| C-C | [CH2]C + [CH2]CCSC | 88.4 |
| C-C | [CH2]CC + [CH2]CSC | 87.9 |
| C-C | [CH2]CCC + [CH2]SC | 81.3 |
| C-S | [CH2]CCCC + C[S] | 72.7 |
| C-S | CCCCC[S] + [CH3] | 73.0 |
| C-H | [CH2]CCCCSC + [H] | 101.4 |
| C-H | C[CH]CCCSC + [H] | 98.7 |
| C-H | CC[CH]CCSC + [H] | 98.9 |
| C-H | CCC[CH]CSC + [H] | 97.4 |
| C-H | CCCC[CH]SC + [H] | 92.6 |
| C-H | [CH2]SCCCCC + [H] | 93.2 |